## Calculated conformers of NC(=O)N[C@H]1CC[C@@H](OCCO)C[C@H]1C=O (gas phase, atoms numbered as in the SMILES, hydrogens last, ±0.1 kcal/mol)

conformer	shape	relative energy (kcal/mol)
1	H17-N1-C2-O3 -147°; N1-C2-N4-C5 29°; C2-N4-C5-C6 113°; C7-C8-O9-C10 -81°; C8-O9-C10-C11 172°; N4 on C5 axial; O9 on C8 equatorial; C15 on C14 equatorial; hydrogen bond N1-H···O16 2.03 Å	0.00
2	H17-N1-C2-O3 -153°; N1-C2-N4-C5 167°; C2-N4-C5-C6 157°; C7-C8-O9-C10 -153°; C8-O9-C10-C11 91°; N4 on C5 equatorial; O9 on C8 axial; C15 on C14 axial; hydrogen bond N4-H···O16 2.20 Å	0.39
3	H17-N1-C2-O3 -14°; N1-C2-N4-C5 177°; C2-N4-C5-C6 147°; C7-C8-O9-C10 -163°; C8-O9-C10-C11 -179°; N4 on C5 axial; O9 on C8 equatorial; C15 on C14 equatorial	1.90
4	H17-N1-C2-O3 151°; N1-C2-N4-C5 -169°; C2-N4-C5-C6 77°; C7-C8-O9-C10 -162°; C8-O9-C10-C11 179°; N4 on C5 axial; O9 on C8 equatorial; C15 on C14 equatorial	2.17
5	H17-N1-C2-O3 151°; N1-C2-N4-C5 -16°; C2-N4-C5-C6 170°; C7-C8-O9-C10 -162°; C8-O9-C10-C11 86°; N4 on C5 equatorial; O9 on C8 axial; C15 on C14 axial	3.07